## Isomers of C8H11F3O2S, calculated (isolated molecules, 298.15 K, machine-learned potential, ±1 kJ/mol)

isomer,relative enthalpy (kJ/mol)
C=C[C@H](OC(F)(F)F)S/C=C\COC,0.0
C=C[C@H](OC(F)(F)F)S/C=C/COC,0.1